A relaxed molecule: calculated positions (Å); atoms in the order of the SMILES, hydrogens last

{"atoms": ["C", "C", "Cl", "C", "C", "O", "H", "H", "H", "H", "H"],
 "positions": [[0.869, -0.388, -1.121], [-0.374, 0.305, -0.679], [-1.267, 0.999, -1.993], [-0.86, 0.446, 0.562], [-0.203, -0.085, 1.76], [-0.672, 0.049, 2.871], [0.616, -1.181, -1.822], [1.413, -0.817, -0.285], [1.517, 0.316, -1.641], [-1.787, 0.977, 0.728], [0.749, -0.621, 1.622]]}

Bonds of each atom but hydrogen, with their lengths:
C1: C2 1.490, H7 1.088, H8 1.086, H9 1.089
C2: C1 1.490, Cl3 1.734, C4 1.340
Cl3: C2 1.734
C4: C2 1.340, C5 1.466, H10 1.081
C5: C4 1.466, O6 1.213, H11 1.101
O6: C5 1.213

Double bonds: C2=C4, C5=O6

C2=C4 E: Cl3 and C5 on opposite sides

SMILES: C/C(Cl)=C\C=O